Relaxed molecules, computed positions (Å). Atoms in the order of the SMILES, hydrogens last

## Nc1ccc(/C=C/OCOc2ccccc2)cc1

C6=C7 E: C5 and O8 on opposite sides

atom x y z
N1 5.151 3.592 -0.692
C2 4.068 2.779 -0.341
C3 3.795 1.608 -1.047
C4 2.756 0.776 -0.654
C5 1.952 1.078 0.448
C6 0.843 0.184 0.800
C7 -0.245 0.597 1.458
O8 -1.306 -0.165 1.863
C9 -1.154 -1.555 1.790
O10 -1.172 -2.064 0.487
C11 -2.382 -2.122 -0.158
C12 -3.522 -1.446 0.263
C13 -4.699 -1.585 -0.471
C14 -4.741 -2.374 -1.612
C15 -3.588 -3.037 -2.026
C16 -2.411 -2.915 -1.304
C17 2.254 2.241 1.164
C18 3.286 3.082 0.776
H19 5.047 4.554 -0.416
H20 5.418 3.522 -1.660
H21 4.402 1.347 -1.904
H22 2.557 -0.125 -1.221
H23 0.910 -0.837 0.451
H24 -0.401 1.629 1.736
H25 -0.187 -1.845 2.200
H26 -1.976 -1.970 2.372
H27 -3.495 -0.798 1.125
H28 -5.584 -1.058 -0.146
H29 -5.657 -2.470 -2.175
H30 -3.605 -3.655 -2.912
H31 -1.508 -3.425 -1.604
H32 1.688 2.486 2.053
H33 3.505 3.969 1.356

## COc1ccc(C(CO)(OC)OC)cc1

atom x y z
C1 -1.432 -0.078 -4.674
O2 -0.702 0.876 -3.928
C3 -0.490 0.596 -2.616
C4 -0.953 -0.542 -1.967
C5 -0.669 -0.726 -0.610
C6 0.069 0.208 0.100
C7 0.351 0.059 1.583
C8 -0.512 1.041 2.382
O9 -1.888 0.754 2.275
O10 0.097 -1.279 1.907
C11 0.124 -1.579 3.293
O12 1.669 0.437 1.910
C13 2.673 -0.366 1.306
C14 0.522 1.353 -0.566
C15 0.252 1.547 -1.907
H16 -1.495 0.317 -5.683
H17 -0.919 -1.041 -4.691
H18 -2.438 -0.210 -4.272
H19 -1.526 -1.291 -2.491
H20 -1.020 -1.614 -0.107
H21 -0.255 0.978 3.436
H22 -0.274 2.049 2.037
H23 -2.108 0.719 1.339
H24 -0.765 -1.197 3.792
H25 1.019 -1.174 3.768
H26 0.139 -2.663 3.367
H27 2.591 -0.349 0.218
H28 3.624 0.061 1.605
H29 2.608 -1.399 1.649
H30 1.105 2.085 -0.025
H31 0.604 2.425 -2.431

## C=C/C=C(\CC=C)C(=O)Cl

C3=C4 E: C2 and C8 on opposite sides

atom x y z
C1 0.516 2.034 2.377
C2 0.534 1.079 1.438
C3 0.173 1.357 0.064
C4 0.175 0.459 -0.941
C5 0.563 -0.992 -0.793
C6 -0.638 -1.867 -0.572
C7 -0.814 -2.622 0.510
C8 -0.278 0.820 -2.299
O9 -0.367 0.054 -3.209
Cl10 -0.729 2.529 -2.570
H11 0.778 1.821 3.403
H12 0.234 3.050 2.133
H13 0.810 0.069 1.710
H14 -0.131 2.373 -0.153
H15 1.262 -1.109 0.032
H16 1.073 -1.303 -1.706
H17 -1.388 -1.856 -1.354
H18 -0.077 -2.652 1.302
H19 -1.694 -3.236 0.629

## OOCCc1ccc(C(F)(F)F)cc1

atom x y z
O1 -1.716 2.786 1.702
O2 -1.995 1.359 1.776
C3 -2.607 1.014 0.545
C4 -1.680 1.186 -0.651
C5 -0.447 0.334 -0.551
C6 -0.364 -0.884 -1.222
C7 0.762 -1.690 -1.106
C8 1.819 -1.275 -0.309
C9 3.031 -2.140 -0.136
F10 3.118 -3.085 -1.078
F11 3.025 -2.770 1.048
F12 4.163 -1.427 -0.183
C13 1.754 -0.061 0.369
C14 0.627 0.737 0.247
H15 -2.235 3.088 2.455
H16 -3.521 1.598 0.411
H17 -2.866 -0.036 0.688
H18 -2.243 0.925 -1.548
H19 -1.410 2.239 -0.729
H20 -1.185 -1.203 -1.852
H21 0.818 -2.629 -1.636
H22 2.584 0.258 0.983
H23 0.570 1.678 0.776

## C=CC(=O)OC[C@H]1CO1

atom x y z
C1 -2.640 -1.999 -1.507
C2 -1.408 -1.917 -1.008
C3 -1.018 -0.761 -0.171
O4 -1.721 0.183 0.095
O5 0.247 -0.898 0.268
C6 0.723 0.172 1.098
C7 1.142 1.350 0.279
C8 2.254 2.185 0.728
O9 2.428 1.249 -0.334
H10 -3.361 -1.220 -1.304
H11 -2.940 -2.837 -2.118
H12 -0.656 -2.673 -1.185
H13 -0.059 0.455 1.801
H14 1.581 -0.238 1.622
H15 0.378 1.791 -0.348
H16 2.768 1.932 1.648
H17 2.286 3.225 0.436

## C=CCCOC[S@](C)=O

atom x y z
C1 2.187 -1.179 -1.181
C2 1.593 0.011 -1.116
C3 1.784 0.989 0.001
C4 0.467 1.441 0.593
O5 -0.153 0.304 1.205
C6 -1.513 0.461 1.428
S7 -2.551 -0.009 -0.004
C8 -1.859 -1.652 -0.196
O9 -2.079 0.783 -1.171
H10 2.859 -1.513 -0.401
H11 2.023 -1.845 -2.016
H12 0.910 0.313 -1.905
H13 2.412 0.554 0.781
H14 2.295 1.881 -0.372
H15 0.626 2.208 1.356
H16 -0.183 1.835 -0.187
H17 -1.788 1.494 1.657
H18 -1.820 -0.190 2.249
H19 -0.782 -1.560 -0.320
H20 -2.107 -2.249 0.681
H21 -2.321 -2.077 -1.082

## C/C(=C\C(C)C)[N+](=O)[O-]

C2=C3 E: N7 and C4 on opposite sides

atom x y z
C1 0.756 -1.565 1.527
C2 1.205 -0.444 0.656
C3 0.496 0.325 -0.170
C4 -0.974 0.241 -0.429
C5 -1.217 -0.059 -1.908
C6 -1.643 1.556 -0.030
N7 2.656 -0.164 0.738
O8 3.135 0.733 0.061
O9 3.301 -0.871 1.503
H10 -0.315 -1.708 1.424
H11 0.987 -1.359 2.570
H12 1.265 -2.490 1.262
H13 1.039 1.090 -0.713
H14 -1.411 -0.564 0.163
H15 -2.286 -0.118 -2.112
H16 -0.798 0.732 -2.531
H17 -0.757 -1.001 -2.202
H18 -1.499 1.770 1.028
H19 -2.714 1.511 -0.230
H20 -1.227 2.385 -0.604

## C=C/C=C(/Oc1ccccc1)C(=O)C=O

C3=C4 E: C2 and O5 on opposite sides

atom x y z
C1 -0.755 4.641 -0.439
C2 -1.073 3.340 -0.396
C3 -0.071 2.313 -0.589
C4 -0.271 0.983 -0.575
O5 0.771 0.156 -0.912
C6 0.971 -0.939 -0.101
C7 0.624 -0.945 1.244
C8 0.866 -2.091 2.000
C9 1.457 -3.205 1.422
C10 1.811 -3.176 0.074
C11 1.567 -2.048 -0.694
C12 -1.580 0.321 -0.342
O13 -2.472 0.788 0.336
C14 -1.887 -0.994 -1.061
O15 -1.484 -1.246 -2.166
H16 0.263 4.964 -0.617
H17 -1.504 5.405 -0.295
H18 -2.090 3.034 -0.203
H19 0.940 2.639 -0.805
H20 0.189 -0.067 1.702
H21 0.598 -2.100 3.047
H22 1.644 -4.089 2.013
H23 2.270 -4.041 -0.383
H24 1.813 -2.009 -1.745
H25 -2.601 -1.630 -0.516